**Calculated reaction thermochemistry (isolated molecules, 298.15 K, from a machine-learned potential, ±0.04 eV)**

reaction	heat of reaction (eV)
N#CCOC(=O)C(N)Cc1ccccc1 + nitric acid, O[N+](=O)[O-] → N#CCOC(=O)C(N)Cc1cccc([N+](=O)[O-])c1 + water, O	-1.351
N#CCOC(=O)C(N)Cc1ccccc1 + water, O → N#CCO + NC(Cc1ccccc1)C(=O)O	0.089
N#CCOC(=O)C(N)Cc1ccccc1 + chlorine, ClCl → N#CCOC(=O)C(N)(Cl)Cc1ccccc1 + hydrogen chloride, Cl	-1.376
N#CCOC(=O)C(N)Cc1ccccc1 + water, O → NC(=O)COC(=O)C(N)Cc1ccccc1	-1.034
N#CCOC(=O)C(N)Cc1ccccc1 + methane, C → ethylbenzene, CCc1ccccc1 + N#CCOC(=O)CN	0.271
N#CCOC(=O)C(N)Cc1ccccc1 + methane, C → CC(N)C(=O)OCC#N + toluene, Cc1ccccc1	0.158
N#CCOC(=O)C(N)Cc1ccccc1 + chlorine, ClCl → N#CCOC(=O)C(N)Cc1ccccc1Cl + hydrogen chloride, Cl	-1.289
N#CCOC(=O)C(N)Cc1ccccc1 + chlorine, ClCl → N#CCOC(=O)C(N)C(Cl)c1ccccc1 + hydrogen chloride, Cl	-1.239